Proton affinities of O=C(Nc1coc(C(F)F)c1)Nc1cn[nH]c1O, calculated (isolated molecules, 298.15 K, ±0.7 kcal/mol):

ion formed,atom,proton affinity (kcal/mol)
O=C(Nc1coc(C(F)F)c1)Nc1c[nH+][nH]c1O,N,224.2
Oc1[nH]ncc1NC(=[OH+])Nc1coc(C(F)F)c1,O,209.2